# Calculated isomers (isolated molecules, 298.15 K)

## C8H14F2 (±0.8 kJ/mol)

isomer	relative enthalpy (kJ/mol)
CC[C@H]1C[C@H](F)CC[C@@H]1F	2.9
CC[C@H]1C[C@@H](F)CC[C@H]1F	3.2
CC[C@H]1C[C@H](F)CC[C@H]1F	0.0
CC[C@H]1C[C@@H](F)CC[C@@H]1F	3.5

## C7H12N4O2 (±2 kJ/mol)

isomer	relative enthalpy (kJ/mol)
O/N=C\C#CN1CNC[C@H](NO)C1	398.0
COc1c(C(C)=O)nnn1[C@H](C)N	0.0
CCOc1nnc(OC)cc1NN	81.8
NCc1nnncc1OCCCO	106.1
C1CCC(NCOc2nnno2)C1	100.3

## C8H10F2O2 (±0.9 kJ/mol)

isomer	relative enthalpy (kJ/mol)
CC(=O)O/C=C/[C@H]1C[C@H]1C(F)F	6.4
CC(=O)O/C=C\[C@H]1C[C@@H]1C(F)F	0.0
CC(=O)O/C=C\[C@H]1C[C@H]1C(F)F	6.9
CC(=O)O/C=C/[C@H]1C[C@@H]1C(F)F	2.5